Calculated bond lengths and angles of C#CCS(=O)(=O)c1ncc2c(n1)CC2 (isolated molecules, atoms numbered as in the SMILES, hydrogens last)

bond	length (Å)
C1#C2	1.204
C2-C3	1.451
C3-S4	1.793
S4=O5	1.431
S4=O6	1.425
S4-C7	1.800
C7:N8	1.325
N8:C9	1.348
C9:C10	1.376
C10:C11	1.389
C11:N12	1.321
C11-C13	1.511
C13-C14	1.579
N12:C7	1.338
C14-C10	1.519

angle	value (degrees)
C1-C2-C3	178.5
C2-C3-S4	112.4
C3-S4-O5	106.7
C3-S4-O6	109.0
C3-S4-C7	102.3
O5-S4-O6	120.9
O5-S4-C7	107.5
O6-S4-C7	108.8
S4-C7-N8	114.6
S4-C7-N12	115.2
N8-C7-N12	130.1
C7-N8-C9	117.9
N8-C9-C10	117.5
C9-C10-C11	118.1